Computed positions (bohr) and forces (hartree/bohr, ±0.00018), distorted molecules. Atoms in the order of the SMILES, hydrogens last

**N[C@@H](F)CC1CC1**

Energy above the relaxed shape: 0.0067 hartree

atom	x (bohr)	y (bohr)	z (bohr)	Fx (hartree/bohr)	Fy (hartree/bohr)	Fz (hartree/bohr)
N1	-1.675	0.378	3.560	0.0045	0.0157	0.0219
C2	-3.108	0.357	1.319	0.0099	0.0013	-0.0038
F3	-3.892	2.806	0.617	0.0020	0.0058	-0.0035
C4	-1.584	-0.758	-0.863	-0.0137	-0.0004	0.0082
C5	0.841	0.609	-1.344	0.0131	-0.0291	-0.0091
C6	2.916	-0.773	-2.864	-0.0349	-0.0190	0.0292
C7	3.185	-0.311	-0.053	0.0079	0.0300	-0.0274
H8	-2.679	1.222	4.987	0.0053	-0.0073	-0.0076
H9	0.001	1.354	3.425	-0.0129	-0.0086	-0.0057
H10	-4.886	-0.592	1.671	0.0000	-0.0079	-0.0014
H11	-1.246	-2.735	-0.416	0.0031	-0.0021	0.0011
H12	-2.810	-0.742	-2.491	-0.0023	0.0021	-0.0089
H13	0.661	2.543	-1.758	-0.0004	0.0222	-0.0009
H14	2.401	-2.708	-3.381	0.0054	0.0093	-0.0027
H15	3.964	0.307	-4.162	0.0124	0.0083	-0.0109
H16	3.050	-1.787	1.232	-0.0042	-0.0269	0.0170
H17	4.579	1.068	0.435	0.0047	0.0066	0.0044

**C=CC[C@@H](/C=C\c1ccc(C#N)cc1)OC=C**

Energy above the relaxed shape: 0.4140 hartree

atom	x (bohr)	y (bohr)	z (bohr)	Fx (hartree/bohr)	Fy (hartree/bohr)	Fz (hartree/bohr)
C1	-2.498	-2.574	6.587	-0.0234	0.0491	-0.0269
C2	-2.564	-0.118	5.882	0.0790	-0.0134	0.0942
C3	-3.346	0.946	3.551	0.0027	-0.0267	-0.0286
C4	-1.167	2.297	2.222	-0.0926	-0.1215	-0.1116
C5	-2.396	3.091	-0.689	0.0237	0.0296	0.2562
C6	-1.821	2.083	-2.606	-0.0173	-0.0240	-0.2576
C7	-0.473	-0.011	-3.338	0.0431	-0.1092	0.0628
C8	-0.338	-2.204	-1.648	0.0284	0.0092	-0.0780
C9	1.083	-4.300	-2.437	-0.0389	-0.0363	0.0912
C10	2.616	-4.426	-4.391	0.0648	0.0615	-0.1497
C11	4.287	-6.414	-5.054	0.0798	-0.1602	-0.0168
N12	5.544	-8.402	-5.532	-0.0828	0.1399	0.0304
C13	2.767	-2.387	-6.442	-0.3716	-0.0261	0.4347
C14	0.973	-0.186	-5.399	0.0804	-0.0702	-0.0802
O15	-0.436	4.233	3.408	0.0561	0.0884	0.0169
C16	1.784	5.089	2.262	-0.0992	0.1656	0.2411
C17	3.606	4.281	1.140	0.0793	-0.0954	-0.1563
H18	-3.620	-3.919	5.790	-0.0294	-0.0324	-0.0522
H19	-2.354	-3.355	8.323	0.0337	-0.0022	0.0659
H20	-1.293	1.170	7.302	-0.0379	-0.0234	-0.0368
H21	-4.350	2.510	4.041	-0.0559	0.0397	0.0088
H22	-4.402	-0.610	2.510	0.0120	0.0306	0.0013
H23	0.181	0.821	2.146	0.0292	-0.0104	-0.0161
H24	-3.403	4.651	-0.362	-0.0432	0.0585	0.0019
H25	-2.741	2.892	-4.503	0.0159	-0.0066	0.0378
H26	-1.510	-2.208	-0.122	-0.0258	-0.0076	0.0420
H27	1.181	-6.178	-1.346	-0.0104	0.0367	-0.0055
H28	3.843	-2.192	-7.528	0.2843	0.0484	-0.2984
H29	1.022	1.251	-6.684	-0.0041	0.0457	-0.0296
H30	2.373	6.826	3.932	-0.0205	-0.0363	-0.0588
H31	4.935	5.486	0.285	0.0242	0.0143	0.0110
H32	3.007	2.894	-0.293	0.0162	-0.0153	0.0070